# Calculated conformers (gas phase, atoms numbered as in the SMILES, hydrogens last, ±0.1 kcal/mol)

## CC/C=N/CC(F)(F)F

conformer,shape,relative energy (kcal/mol)
1,C1-C2-C3-N4 -1°; C3-N4-C5-C6 -122°; N4-C5-C6-F7 61°,0.00
2,C1-C2-C3-N4 -117°; C3-N4-C5-C6 -122°; N4-C5-C6-F7 61°,0.43
3,C1-C2-C3-N4 120°; C3-N4-C5-C6 -121°; N4-C5-C6-F7 61°,0.51
4,C1-C2-C3-N4 0°; C3-N4-C5-C6 179°; N4-C5-C6-F7 180°,1.47

## CC/C=N/CC(N)=O

conformer,shape,relative energy (kcal/mol)
1,C1-C2-C3-N4 -2°; C3-N4-C5-C6 -134°; N4-C5-C6-N7 -13°; C5-C6-N7-H17 -1°,0.00
2,C1-C2-C3-N4 -120°; C3-N4-C5-C6 -133°; N4-C5-C6-N7 -16°; C5-C6-N7-H17 -178°,0.38
3,C1-C2-C3-N4 122°; C3-N4-C5-C6 -132°; N4-C5-C6-N7 -17°; C5-C6-N7-H17 -179°,0.40

## CC/C=N\CC(N)=O

conformer,shape,relative energy (kcal/mol)
1,C1-C2-C3-N4 -179°; C3-N4-C5-C6 -175°; N4-C5-C6-N7 -2°; C5-C6-N7-H17 1°,0.00
2,C1-C2-C3-N4 -101°; C3-N4-C5-C6 173°; N4-C5-C6-N7 2°; C5-C6-N7-H17 0°,0.38
3,C1-C2-C3-N4 119°; C3-N4-C5-C6 -177°; N4-C5-C6-N7 1°; C5-C6-N7-H17 -178°,0.38

## CC/C=N/CC1CC1

conformer,shape,relative energy (kcal/mol)
1,C1-C2-C3-N4 0°; C3-N4-C5-C6 -116°; N4-C5-C6-C7 84°,0.00
2,C1-C2-C3-N4 -3°; C3-N4-C5-C6 -129°; N4-C5-C6-C7 35°,0.32
3,C1-C2-C3-N4 -119°; C3-N4-C5-C6 115°; N4-C5-C6-C7 -84°,0.39
4,C1-C2-C3-N4 117°; C3-N4-C5-C6 117°; N4-C5-C6-C7 81°,0.74
5,C1-C2-C3-N4 115°; C3-N4-C5-C6 -129°; N4-C5-C6-C7 35°,0.81

## CC/C=N\CC1CC1

conformer,shape,relative energy (kcal/mol)
1,C1-C2-C3-N4 103°; C3-N4-C5-C6 -174°; N4-C5-C6-C7 35°,0.00
2,C1-C2-C3-N4 119°; C3-N4-C5-C6 -105°; N4-C5-C6-C7 159°,0.03
3,C1-C2-C3-N4 -97°; C3-N4-C5-C6 -112°; N4-C5-C6-C7 159°,0.22
4,C1-C2-C3-N4 -132°; C3-N4-C5-C6 89°; N4-C5-C6-C7 148°,0.47

## CC/C=N/CCC(C)=O

conformer,shape,relative energy (kcal/mol)
1,C1-C2-C3-N4 0°; C3-N4-C5-C6 117°; N4-C5-C6-C7 -71°; C5-C6-C7-C8 160°,0.00
2,C1-C2-C3-N4 0°; C3-N4-C5-C6 -118°; N4-C5-C6-C7 71°; C5-C6-C7-C8 -163°,0.01
3,C1-C2-C3-N4 -115°; C3-N4-C5-C6 -116°; N4-C5-C6-C7 71°; C5-C6-C7-C8 -160°,0.24
4,C1-C2-C3-N4 121°; C3-N4-C5-C6 -116°; N4-C5-C6-C7 70°; C5-C6-C7-C8 -159°,0.37
5,C1-C2-C3-N4 -116°; C3-N4-C5-C6 -117°; N4-C5-C6-C7 -53°; C5-C6-C7-C8 -45°,1.60